Electron affinities of radicals (computed, isolated molecules, 298.15 K, from a machine-learned potential, ±0.02 eV)

| radical | anion | electron affinity (eV) |
| --- | --- | --- |
| CCOc1nccc(F)c1[O] | CCOc1nccc(F)c1[O-] | 2.443 |